Calculated enthalpies of isomers of C3H5N3O (gas phase, 298.15 K, ±0.014 eV)

isomer	ΔH relative to the lowest isomer listed (eV)
NCc1ncon1	0.000
NNc1cocn1	0.307
COc1c[nH]nn1	0.341
COc1cnn[nH]1	0.425
NCc1cnno1	0.667